Calculated conformers (isolated molecules, atoms numbered as in the SMILES, hydrogens last, from a machine-learned potential, ±0.004 eV):

**C[C@@H](O)CN=[N+]=[N-]**

conformer: shape | relative energy (eV)
1: C1-C2-O3-H12 174°; C1-C2-C4-N5 -178°; C2-C4-N5-N6 174° | 0.000
2: C1-C2-O3-H12 170°; C1-C2-C4-N5 -177°; C2-C4-N5-N6 -84° | 0.018
3: C1-C2-O3-H12 68°; C1-C2-C4-N5 -64°; C2-C4-N5-N6 -176° | 0.035
4: C1-C2-O3-H12 -44°; C1-C2-C4-N5 -56°; C2-C4-N5-N6 -81° | 0.055
5: C1-C2-O3-H12 49°; C1-C2-C4-N5 174°; C2-C4-N5-N6 78° | 0.074

**OCC[C@@H]1C[C@@H]1CN[C@@H]1CCCS1**

1: H14-O1-C2-C3 68°; O1-C2-C3-C4 -168°; C2-C3-C4-C5 -179°; C5-C6-C7-N8 -172°; C6-C7-N8-C9 72° | 0.000
2: H14-O1-C2-C3 62°; O1-C2-C3-C4 175°; C2-C3-C4-C5 150°; C5-C6-C7-N8 80°; C6-C7-N8-C9 -174° | 0.052
3: H14-O1-C2-C3 -53°; O1-C2-C3-C4 64°; C2-C3-C4-C5 -85°; C5-C6-C7-N8 -152°; C6-C7-N8-C9 169° | 0.072
4: H14-O1-C2-C3 -178°; O1-C2-C3-C4 64°; C2-C3-C4-C5 -178°; C5-C6-C7-N8 -175°; C6-C7-N8-C9 72° | 0.094
5: H14-O1-C2-C3 179°; O1-C2-C3-C4 68°; C2-C3-C4-C5 -85°; C5-C6-C7-N8 -146°; C6-C7-N8-C9 -174° | 0.106

**OCC[C@@H]1C[C@H]1CN[C@@H]1CCCS1**

1: H14-O1-C2-C3 -56°; O1-C2-C3-C4 -53°; C2-C3-C4-C5 167°; C5-C6-C7-N8 154°; C6-C7-N8-C9 -168°; hydrogen bond N8-H···O1 2.27 Å | 0.000
2: H14-O1-C2-C3 63°; O1-C2-C3-C4 177°; C2-C3-C4-C5 -82°; C5-C6-C7-N8 154°; C6-C7-N8-C9 -176° | 0.103
3: H14-O1-C2-C3 174°; O1-C2-C3-C4 -64°; C2-C3-C4-C5 -83°; C5-C6-C7-N8 -92°; C6-C7-N8-C9 69° | 0.109
4: H14-O1-C2-C3 177°; O1-C2-C3-C4 -64°; C2-C3-C4-C5 -82°; C5-C6-C7-N8 -78°; C6-C7-N8-C9 -175° | 0.143
5: H14-O1-C2-C3 62°; O1-C2-C3-C4 178°; C2-C3-C4-C5 -82°; C5-C6-C7-N8 153°; C6-C7-N8-C9 -177° | 0.172

**OCC[C@@H]1C[C@H]1CN[C@H]1CCCS1**

1: H14-O1-C2-C3 62°; O1-C2-C3-C4 -61°; C2-C3-C4-C5 159°; C5-C6-C7-N8 152°; C6-C7-N8-C9 -164°; hydrogen bond O1-H···N8 2.08 Å | 0.000
2: H14-O1-C2-C3 64°; O1-C2-C3-C4 -60°; C2-C3-C4-C5 157°; C5-C6-C7-N8 150°; C6-C7-N8-C9 -155°; hydrogen bond O1-H···N8 2.09 Å | 0.093
3: H14-O1-C2-C3 61°; O1-C2-C3-C4 176°; C2-C3-C4-C5 151°; C5-C6-C7-N8 161°; C6-C7-N8-C9 -70° | 0.109
4: H14-O1-C2-C3 -71°; O1-C2-C3-C4 49°; C2-C3-C4-C5 134°; C5-C6-C7-N8 142°; C6-C7-N8-C9 -162°; hydrogen bond O1-H···N8 2.15 Å | 0.150

**C#CCC(=O)CC(=O)C(=O)O**

1: C2-C3-C4-O5 138°; C3-C4-C6-C7 -142°; C4-C6-C7-O8 -122°; C6-C7-C9-O10 3°; C7-C9-O11-H17 0°; hydrogen bond O11-H···O8 2.05 Å | 0.000
2: C2-C3-C4-O5 -157°; C3-C4-C6-C7 47°; C4-C6-C7-O8 35°; C6-C7-C9-O10 -1°; C7-C9-O11-H17 0°; hydrogen bond O11-H···O8 2.03 Å | 0.019
3: C2-C3-C4-O5 166°; C3-C4-C6-C7 179°; C4-C6-C7-O8 106°; C6-C7-C9-O10 -7°; C7-C9-O11-H17 0°; hydrogen bond O11-H···O8 2.05 Å | 0.043
4: C2-C3-C4-O5 -10°; C3-C4-C6-C7 142°; C4-C6-C7-O8 119°; C6-C7-C9-O10 -3°; C7-C9-O11-H17 -1°; hydrogen bond O11-H···O8 2.06 Å | 0.072

**N[C@@H](F)C(=O)NCF**

1: H9-N1-C2-F3 -63°; N1-C2-C4-O5 73°; C2-C4-N6-C7 174°; C4-N6-C7-F8 -95° | 0.000
2: H9-N1-C2-F3 -133°; N1-C2-C4-O5 36°; C2-C4-N6-C7 176°; C4-N6-C7-F8 -88° | 0.004
3: H9-N1-C2-F3 -74°; N1-C2-C4-O5 -18°; C2-C4-N6-C7 -4°; C4-N6-C7-F8 -81° | 0.053
4: H9-N1-C2-F3 60°; N1-C2-C4-O5 -101°; C2-C4-N6-C7 5°; C4-N6-C7-F8 79° | 0.138